Calculated positions (Å), relaxed molecules. Atoms in the order of the SMILES, hydrogens last

14
C4H6N2O2
N 1.696 -0.363 2.175
C 0.958 0.039 1.382
C 0.013 0.536 0.343
N -1.006 1.288 1.011
O 0.704 1.347 -0.581
C -0.635 -0.662 -0.353
C 0.313 -1.499 -1.167
O 1.438 -1.161 -1.458
H -1.610 1.705 0.312
H -0.585 2.043 1.537
H 1.337 0.777 -1.041
H -1.409 -0.287 -1.031
H -1.135 -1.295 0.381
H -0.081 -2.467 -1.513

SMILES: N#C[C@@](N)(O)CC=O

30
C13H13NO3
O 1.124 3.546 4.303
N 0.105 3.265 3.689
O -0.975 3.818 3.844
C 0.182 2.187 2.698
C 1.389 1.527 2.521
C 1.454 0.510 1.585
C 0.330 0.143 0.832
C 0.406 -0.965 -0.128
C 1.232 -2.018 -0.033
C 1.017 -3.017 -1.133
C 0.187 -2.217 -2.146
C -0.514 -1.114 -1.329
C -0.701 0.129 -2.154
C -1.803 0.227 -3.111
O -1.839 0.950 -1.876
C -0.865 0.845 1.026
C -0.947 1.866 1.965
H 2.250 1.819 3.102
H 2.393 0.001 1.418
H 1.929 -2.178 0.779
H 1.947 -3.395 -1.555
H 0.464 -3.881 -0.754
H 0.860 -1.739 -2.861
H -0.517 -2.826 -2.710
H -1.505 -1.442 -0.999
H 0.203 0.693 -2.362
H -1.696 0.841 -3.996
H -2.512 -0.588 -3.178
H -1.736 0.601 0.437
H -1.863 2.409 2.128

SMILES: O=[N+]([O-])c1ccc(C2=CCC[C@@H]2[C@H]2CO2)cc1

27
C12H13BrS
C -1.875 -0.196 1.330
C -0.755 0.524 1.293
C 0.570 -0.026 0.886
C 1.172 0.715 -0.317
C 0.355 0.497 -1.560
C -0.569 1.447 -1.992
C -1.351 1.217 -3.118
C -1.218 0.030 -3.829
C -0.296 -0.924 -3.409
C 0.484 -0.689 -2.283
S 1.792 0.132 2.236
C 1.001 -0.805 3.470
C 1.533 -1.102 4.654
Br 3.253 -0.535 5.152
H -2.817 0.242 1.628
H -1.877 -1.241 1.047
H -0.766 1.572 1.575
H 0.474 -1.086 0.641
H 1.232 1.779 -0.083
H 2.191 0.356 -0.472
H -0.678 2.372 -1.439
H -2.063 1.963 -3.441
H -1.824 -0.150 -4.706
H -0.181 -1.847 -3.960
H 1.204 -1.432 -1.962
H -0.005 -1.142 3.249
H 1.016 -1.671 5.408

SMILES: C=C[C@@H](Cc1ccccc1)S/C=C\Br

29
C14H12ClNO
Cl 1.988 -4.911 -2.587
C 1.700 -3.264 -2.142
C 2.529 -2.652 -1.212
C 2.295 -1.329 -0.861
C 1.241 -0.610 -1.426
C 0.948 0.792 -1.048
N 2.018 1.734 -0.649
C 1.120 1.245 0.353
O 0.299 2.225 0.888
C -0.899 1.792 1.389
C -1.363 0.485 1.275
C -2.607 0.157 1.813
C -3.380 1.111 2.456
C -2.902 2.417 2.563
C -1.668 2.759 2.034
C 0.425 -1.249 -2.361
C 0.646 -2.572 -2.722
H 3.346 -3.207 -0.773
H 2.951 -0.864 -0.135
H 0.165 1.275 -1.617
H 2.913 1.260 -0.595
H 1.474 0.522 1.081
H -0.780 -0.272 0.770
H -2.966 -0.859 1.723
H -4.341 0.847 2.869
H -3.493 3.171 3.063
H -1.281 3.765 2.108
H -0.393 -0.703 -2.812
H 0.013 -3.062 -3.447

SMILES: Clc1ccc([C@@H]2N[C@H]2Oc2ccccc2)cc1

29
C13H14O2
C 0.068 2.630 -1.777
C -1.105 2.165 -2.208
C -1.432 0.716 -2.450
C -0.240 -0.186 -2.374
C 0.002 -1.107 -1.441
C -0.903 -1.455 -0.291
C -1.781 -2.637 -0.670
O -2.789 -2.515 -1.315
O -0.164 -1.891 0.837
C 0.515 -0.948 1.560
C 0.472 0.419 1.304
C 1.193 1.286 2.124
C 1.948 0.804 3.184
C 1.982 -0.568 3.427
C 1.272 -1.442 2.621
H 0.898 1.968 -1.568
H 0.222 3.688 -1.624
H -1.911 2.864 -2.400
H -1.878 0.624 -3.445
H -2.216 0.398 -1.761
H 0.503 -0.050 -3.151
H 0.906 -1.703 -1.492
H -1.565 -0.628 -0.028
H -1.416 -3.617 -0.320
H -0.093 0.822 0.479
H 1.157 2.347 1.921
H 2.503 1.484 3.813
H 2.566 -0.959 4.248
H 1.285 -2.508 2.797

SMILES: C=CC/C=C\[C@@H](C=O)Oc1ccccc1

23
C7H13NOS
C -0.208 0.299 -2.533
C 0.722 -0.271 -1.771
C 0.729 -0.254 -0.270
O -0.437 0.430 0.244
C -0.333 1.773 0.327
C -1.378 2.543 0.642
S -1.206 4.295 0.626
N 0.818 -1.566 0.276
C 1.055 -1.555 1.711
C -0.304 -2.431 -0.064
H -0.134 0.260 -3.610
H -1.056 0.812 -2.104
H 1.566 -0.785 -2.216
H 1.609 0.300 0.077
H 0.645 2.200 0.127
H -2.351 2.109 0.819
H -1.361 4.510 1.939
H 0.196 -1.177 2.276
H 1.271 -2.569 2.041
H 1.920 -0.930 1.931
H -0.067 -3.445 0.251
H -1.233 -2.119 0.424
H -0.460 -2.429 -1.141

SMILES: C=C[C@@H](O/C=C/S)N(C)C

32
C15H15NO
C -0.621 0.390 -5.344
O -0.270 1.229 -4.262
C -0.083 0.632 -3.054
C -0.226 -0.733 -2.820
C -0.006 -1.235 -1.540
C 0.333 -0.400 -0.481
C 0.592 -0.979 0.859
N 1.313 -2.109 0.853
C 1.639 -2.667 2.017
C 1.275 -2.132 3.243
C 0.489 -0.989 3.248
C 0.111 -0.391 2.048
C -0.781 0.799 2.018
C -1.489 1.302 3.244
C -0.346 2.088 2.676
C 0.483 0.967 -0.739
C 0.282 1.480 -2.008
H -1.573 -0.113 -5.161
H 0.153 -0.356 -5.532
H -0.715 1.040 -6.207
H -0.499 -1.410 -3.614
H -0.094 -2.297 -1.360
H 2.223 -3.578 1.961
H 1.579 -2.606 4.164
H 0.157 -0.575 4.189
H -1.327 0.917 1.095
H -2.486 1.689 3.102
H -1.339 0.790 4.182
H -0.560 3.017 2.169
H 0.592 2.058 3.211
H 0.781 1.635 0.059
H 0.411 2.533 -2.215

SMILES: COc1ccc(-c2ncccc2C2CC2)cc1